Conformers (calculated, gas phase, atoms numbered as in the SMILES, hydrogens last, from a machine-learned potential, ±0.1 kcal/mol):

O=C(N[C@]12CCC[C@H]1CCN2)c1ccccc1:

conformer,shape,ΔE (kcal/mol)
1,O1-C2-N3-C4 -3°; C2-N3-C4-C5 -68°; O1-C2-C12-C13 24°; hydrogen bond N11-H···O1 2.25 Å,0.00
2,O1-C2-N3-C4 -1°; C2-N3-C4-C5 174°; O1-C2-C12-C13 24°,0.83
3,O1-C2-N3-C4 8°; C2-N3-C4-C5 -72°; O1-C2-C12-C13 -22°,1.29
4,O1-C2-N3-C4 -1°; C2-N3-C4-C5 -69°; O1-C2-C12-C13 23°; hydrogen bond N11-H···O1 2.30 Å,1.34
5,O1-C2-N3-C4 -5°; C2-N3-C4-C5 65°; O1-C2-C12-C13 -160°,1.57

O=C(N[C@]12CCC[C@@H]1CCN2)c1ccccc1:

conformer,shape,ΔE (kcal/mol)
1,O1-C2-N3-C4 1°; C2-N3-C4-C5 -79°; O1-C2-C12-C13 -22°; hydrogen bond N11-H···O1 2.29 Å,0.00
2,O1-C2-N3-C4 -8°; C2-N3-C4-C5 -158°; O1-C2-C12-C13 151°,3.20
3,O1-C2-N3-C4 6°; C2-N3-C4-C5 19°; O1-C2-C12-C13 26°,4.72
4,O1-C2-N3-C4 8°; C2-N3-C4-C5 27°; O1-C2-C12-C13 -23°,4.82
5,O1-C2-N3-C4 -5°; C2-N3-C4-C5 139°; O1-C2-C12-C13 -27°,6.74

O=C(N[C@]12CCC[C@@H]1CCNC2)c1cn(COc2nnno2)nn1:

conformer,shape,ΔE (kcal/mol)
1,O1-C2-N3-C4 -1°; C2-N3-C4-C5 -63°; O1-C2-C13-C14 4°; C14-N15-C16-O17 91°; N15-C16-O17-C18 -81°; N3 on C4 axial; C5 on C4 equatorial; C7 on C8 equatorial,0.00
2,O1-C2-N3-C4 1°; C2-N3-C4-C5 -66°; O1-C2-C13-C14 -1°; C14-N15-C16-O17 82°; N15-C16-O17-C18 -179°; N3 on C4 axial; C5 on C4 equatorial; C7 on C8 equatorial,1.58
3,O1-C2-N3-C4 -3°; C2-N3-C4-C5 -64°; O1-C2-C13-C14 1°; C14-N15-C16-O17 -74°; N15-C16-O17-C18 -95°; N3 on C4 axial; C5 on C4 equatorial; C7 on C8 equatorial,2.39
4,O1-C2-N3-C4 -3°; C2-N3-C4-C5 -66°; O1-C2-C13-C14 -2°; C14-N15-C16-O17 -92°; N15-C16-O17-C18 79°; N3 on C4 axial; C5 on C4 equatorial; C7 on C8 equatorial,3.80
5,O1-C2-N3-C4 -1°; C2-N3-C4-C5 -65°; O1-C2-C13-C14 1°; C14-N15-C16-O17 -62°; N15-C16-O17-C18 -76°; N3 on C4 axial; C5 on C4 equatorial; C7 on C8 equatorial,4.42